## Dog cut from lithium fluoride, Li28F28, heated, 1.5 ps at each temperature, calculated

| temperature (K) | bonds left from before heating | pieces | outcome |
| --- | --- | --- | --- |
| 300 | 93% | 1 | bends but holds |
| 700 | 85% | 1 | bends but holds |
| 1100 | 73% | 1 | rearranges |
| 1600 | 48% | 1 | loses its order |
| 2200 | 22% | 1 | loses its order |